Acidities (computed, gas phase, 298.15 K, from a machine-learned potential, ±0.5 kcal/mol)

C=CC(F)CC(C=C)CC#N

ion formed	atom	deprotonation enthalpy (kcal/mol)
C=CC(F)CC(C=C)[CH-]C#N	C	364.8

C=CC(F)CC(C=C)NC(C)=O

ion formed	atom	deprotonation enthalpy (kcal/mol)
C=CC(F)CC(C=C)[N-]C(C)=O	N	350.2
C=CC(F)CC(C=C)NC([CH2-])=O	C	367.7

C=CC(N)CC(C=C)CC#N

ion formed	atom	deprotonation enthalpy (kcal/mol)
C=CC(N)CC(C=C)[CH-]C#N	C	367.4
C=CC([NH-])CC(C=C)CC#N	N	376.4

C=CC(N)CC(C=C)c1ccco1

ion formed	atom	deprotonation enthalpy (kcal/mol)
C=CC([NH-])CC(C=C)c1ccco1	N	384.0